Distorted molecules, calculated positions (Å), displacements from the relaxed shape (Å), forces (kJ/mol/Å, ±0.9) and work on the way back, half of force times distance (kJ/mol). Atoms in the order of the SMILES, hydrogens last

C=CC[C@@H](N)C(=O)NCO:

| atom | x (Å) | y (Å) | z (Å) | dx (Å) | dy (Å) | dz (Å) | Fx (kJ/mol/Å) | Fy (kJ/mol/Å) | Fz (kJ/mol/Å) | work (kJ/mol) |
| --- | --- | --- | --- | --- | --- | --- | --- | --- | --- | --- |
| C1 | 2.103 | -0.244 | -2.354 | -0.114 | 0.054 | -0.029 | 176.8 | 217.7 | 551.7 | 12.2 |
| C2 | 1.602 | -0.725 | -1.135 | -0.033 | -0.022 | 0.060 | 21.8 | -72.2 | -423.6 | 12.3 |
| C3 | 1.891 | -0.123 | 0.137 | 0.022 | -0.045 | -0.006 | 43.1 | 1011.4 | -715.5 | 20.1 |
| C4 | 0.729 | 0.735 | 0.543 | 0.092 | 0.027 | -0.077 | -135.6 | -154.5 | 612.8 | 31.9 |
| N5 | 0.285 | 1.723 | -0.253 | 0.038 | -0.095 | -0.008 | -501.7 | -332.6 | -365.2 | -7.7 |
| C6 | -0.465 | -0.205 | 0.907 | 0.063 | 0.047 | 0.064 | -188.9 | -264.8 | -142.8 | 16.7 |
| O7 | -0.401 | -1.364 | 1.389 | -0.033 | -0.033 | -0.014 | 82.5 | 216.9 | 3.0 | 5.0 |
| N8 | -1.692 | 0.150 | 0.354 | 0.040 | -0.017 | -0.056 | -106.5 | 155.4 | 82.7 | 5.8 |
| C9 | -2.963 | -0.598 | 0.710 | -0.070 | 0.040 | 0.002 | 470.0 | -244.8 | 293.9 | 21.1 |
| O10 | -3.189 | -0.843 | 2.185 | -0.052 | -0.092 | 0.100 | -17.3 | 129.8 | -244.1 | 17.7 |
| H11 | 2.030 | -0.788 | -3.168 | 0.025 | -0.015 | 0.103 | -101.9 | -233.1 | -379.3 | 19.1 |
| H12 | 2.957 | 0.561 | -2.467 | 0.015 | 0.054 | -0.145 | -191.6 | -137.2 | 77.8 | 10.8 |
| H13 | 0.866 | -1.604 | -1.190 | -0.055 | -0.085 | 0.036 | 117.2 | 131.3 | 20.0 | 8.4 |
| H14 | 2.802 | 0.724 | 0.023 | 0.084 | 0.119 | -0.071 | -192.4 | -238.7 | 18.7 | 22.9 |
| H15 | 2.068 | -0.673 | 0.820 | -0.015 | 0.175 | -0.063 | 247.4 | -715.7 | 825.9 | 90.5 |
| H16 | 0.829 | 1.280 | 1.740 | -0.025 | 0.161 | 0.132 | 37.5 | -147.8 | -322.4 | 33.6 |
| H17 | 0.355 | 1.665 | -1.258 | -0.041 | 0.103 | -0.043 | -26.3 | -148.0 | -31.6 | 6.4 |
| H18 | 0.740 | 2.461 | -0.163 | -0.090 | -0.162 | -0.101 | 466.0 | 814.6 | 194.5 | 96.8 |
| H19 | -1.784 | 1.127 | 0.002 | 0.011 | 0.005 | -0.096 | 25.3 | -119.3 | 66.1 | 3.3 |
| H20 | -2.758 | -1.581 | 0.286 | -0.014 | 0.041 | 0.021 | -50.5 | 1.0 | -7.1 | -0.3 |
| H21 | -3.796 | -0.159 | 0.345 | -0.033 | 0.004 | 0.081 | -225.2 | 156.6 | -104.0 | 0.2 |
| H22 | -2.416 | -1.310 | 2.490 | -0.021 | -0.056 | 0.052 | 50.3 | -26.0 | -11.6 | 0.1 |

Sum of the work: 426.9 kJ/mol. Energy above the relaxed shape: 420.3 kJ/mol

CC(C)(C)BCC=O:

| atom | x (Å) | y (Å) | z (Å) | dx (Å) | dy (Å) | dz (Å) | Fx (kJ/mol/Å) | Fy (kJ/mol/Å) | Fz (kJ/mol/Å) | work (kJ/mol) |
| --- | --- | --- | --- | --- | --- | --- | --- | --- | --- | --- |
| C1 | 0.031 | -1.047 | -1.414 | 0.000 | 0.000 | 0.000 | -2.8 | -2.1 | -4.0 | 0.0 |
| C2 | 0.546 | 0.158 | -0.593 | 0.000 | 0.000 | 0.000 | 7.2 | -15.8 | 23.7 | 0.0 |
| C3 | 0.898 | 1.293 | -1.554 | 0.000 | 0.000 | 0.000 | -8.2 | 3.6 | 2.0 | 0.0 |
| C4 | 1.793 | -0.269 | 0.182 | 0.000 | 0.000 | 0.000 | 0.4 | 1.3 | -2.8 | 0.0 |
| B5 | -0.706 | 0.486 | 0.286 | 0.000 | 0.000 | 0.000 | -40.6 | 131.6 | -169.5 | 0.0 |
| C6 | -1.047 | 0.097 | 1.684 | -0.118 | 0.176 | -0.050 | 422.7 | -606.8 | 174.0 | 82.7 |
| C7 | -2.371 | -0.300 | 2.054 | 0.000 | 0.000 | 0.000 | -240.8 | 129.2 | 0.4 | 0.0 |
| O8 | -2.857 | -1.380 | 2.289 | 0.000 | 0.000 | 0.000 | 69.4 | -8.3 | -5.0 | 0.0 |
| H9 | -0.847 | -0.789 | -2.009 | 0.000 | 0.000 | 0.000 | 1.9 | 0.5 | 1.6 | 0.0 |
| H10 | -0.222 | -1.897 | -0.779 | 0.000 | 0.000 | 0.000 | 0.7 | 0.6 | 0.7 | 0.0 |
| H11 | 0.817 | -1.366 | -2.102 | 0.000 | 0.000 | 0.000 | 0.4 | 0.1 | 0.6 | 0.0 |
| H12 | 0.029 | 1.599 | -2.138 | 0.000 | 0.000 | 0.000 | 1.7 | -0.5 | 1.4 | 0.0 |
| H13 | 1.265 | 2.168 | -1.016 | 0.000 | 0.000 | 0.000 | 0.4 | 0.6 | -0.4 | 0.0 |
| H14 | 1.680 | 0.978 | -2.248 | 0.000 | 0.000 | 0.000 | 0.4 | -2.1 | 1.0 | 0.0 |
| H15 | 2.589 | -0.552 | -0.511 | 0.000 | 0.000 | 0.000 | -0.5 | 0.3 | 0.6 | 0.0 |
| H16 | 2.171 | 0.543 | 0.805 | 0.000 | 0.000 | 0.000 | 0.0 | -0.5 | -0.7 | 0.0 |
| H17 | 1.598 | -1.125 | 0.826 | 0.000 | 0.000 | 0.000 | -1.5 | -1.1 | 2.0 | 0.0 |
| H18 | -1.565 | 1.174 | -0.185 | 0.000 | 0.000 | 0.000 | -1.2 | 0.5 | -51.7 | 0.0 |
| H19 | -0.574 | 0.758 | 2.357 | 0.000 | 0.000 | 0.000 | 14.2 | 124.8 | 86.5 | 0.0 |
| H20 | -0.339 | -0.959 | 1.982 | 0.000 | 0.000 | 0.000 | -160.2 | 252.4 | -84.2 | 0.0 |
| H21 | -3.004 | 0.605 | 2.033 | 0.000 | 0.000 | 0.000 | -63.6 | -8.2 | 23.7 | 0.0 |

Sum of the work: 82.7 kJ/mol. Energy above the relaxed shape: 96.9 kJ/mol